Reaction thermochemistry, calculated (gas phase, 298.15 K, ±3 kJ/mol)

reaction	type	ΔH (kJ/mol)	Gibbs energy of reaction (kJ/mol)
CC(=O)c1cc([Si](C)(C)C)[nH]n1 + [H][H] = CC(O)c1cc([Si](C)(C)C)[nH]n1	hydrogenation of the C=O bond	-50	-11
CC(=O)c1cc([Si](C)(C)C)[nH]n1 + ClCl = CC(=O)c1cc([Si](C)(C)CCl)[nH]n1 + Cl	chlorination of a saturated carbon	-112	-108
CC(=O)c1cc([Si](C)(C)C)[nH]n1 + ClCl = C[Si](C)(C)c1cc(C(=O)CCl)n[nH]1 + Cl	chlorination of a saturated carbon	-103	-99
CC(=O)c1cc([Si](C)(C)C)[nH]n1 + NO = CC(=NO)c1cc([Si](C)(C)C)[nH]n1 + O	oxime formation	-45	-38
CC(=O)c1cc([Si](C)(C)C)[nH]n1 + O = CC(O)(O)c1cc([Si](C)(C)C)[nH]n1	hydration of the carbonyl group	-9	41
CC(=O)c1cc([Si](C)(C)C)[nH]n1 + ClCl = CC(=O)c1n[nH]c([Si](C)(C)C)c1Cl + Cl	chlorination of the aromatic ring	-107	-104
CC(=O)c1cc([Si](C)(C)C)[nH]n1 + C#N = CC(O)(C#N)c1cc([Si](C)(C)C)[nH]n1	addition of hydrogen cyanide to the carbonyl group	-34	16
CC(=O)c1cc([Si](C)(C)C)[nH]n1 + C = CC + C[Si](C)(C)c1cc(C=O)n[nH]1	exchange of groups with methane	41	40
Cc1ccc(Cc2ccccc2)cn1 + ClCl = Cc1ccc(C(Cl)c2ccccc2)cn1 + Cl	chlorination of a saturated carbon	-116	-113
Cc1ccc(Cc2ccccc2)cn1 + O[N+](=O)[O-] = Cc1cc([N+](=O)[O-])c(Cc2ccccc2)cn1 + O	nitration of the aromatic ring with nitric acid	-115	-106
Cc1ccc(Cc2ccccc2)cn1 + ClCl = Cc1ccc(Cc2ccccc2Cl)cn1 + Cl	chlorination of the aromatic ring	-125	-121
Cc1ccc(Cc2ccccc2)cn1 + ClCl = Cc1ccc(Cc2ccc(Cl)cc2)cn1 + Cl	chlorination of the aromatic ring	-123	-120
Cc1ccc(Cc2ccccc2)cn1 + ClCl = ClCc1ccc(Cc2ccccc2)cn1 + Cl	chlorination of a saturated carbon	-111	-106
NC(=O)C1CC(CO)C(=O)O1 = C=C1CC(C(N)=O)OC1=O + O	loss of water	40	-8
NC(=O)C1CC(CO)C(=O)O1 + O = N + O=C1OC(C(=O)O)CC1CO	hydrolysis of the C(=O)-N bond	21	20
NC(=O)C1CC(CO)C(=O)O1 = NC(=O)C1CC(C=O)C(=O)O1 + [H][H]	loss of hydrogen from the alcohol	87	48
NC(=O)C1CC(CO)C(=O)O1 + ClCl = NC(=O)C1CC(C(O)Cl)C(=O)O1 + Cl	chlorination of a saturated carbon	-140	-136
NC(=O)C1CC(CO)C(=O)O1 + ClCl = NC(=O)C1CC(Cl)(CO)C(=O)O1 + Cl	chlorination of a saturated carbon	-118	-115
NC(=O)C1CC(CO)C(=O)O1 + C = CC1CC(CO)C(=O)O1 + NC=O	exchange of groups with methane	28	18
NC(=O)C1CC(CO)C(=O)O1 + C = CC1CC(C(N)=O)OC1=O + CO	exchange of groups with methane	28	18
COC(=O)C1(N)CC1 + [H][H] = COC(=O)C(C)(C)N	opening of the three-membered ring with hydrogen	-151	-117
COC(=O)C1(N)CC1 + O = CO + NC1(C(=O)O)CC1	hydrolysis of the C(=O)-O bond	22	17
COC(=O)C1(N)CC1 + ClCl = NC1(C(=O)OCCl)CC1 + Cl	chlorination of a saturated carbon	-119	-116
COC(=O)C1(N)CC1 + ClCl = COC(=O)C1(N)CC1Cl + Cl	chlorination of a saturated carbon	-106	-103
COC(=O)C1(N)CC1 + C = CC1(N)CC1 + COC=O	exchange of groups with methane	45	38
COC(=O)C1(N)CC1 + [H][H] = CCC(N)C(=O)OC	opening of the three-membered ring with hydrogen	-137	-106